# Reaction energies, computed (isolated molecules, 298.15 K, ±3 kJ/mol)

reaction	reaction enthalpy (kJ/mol)
CC(=O)OC=CC=CO + methane (C) → vinyl acetate (C=COC(C)=O) + CC=CO	37